Geometry of O=CC(=O)C(=O)c1ccc([N+](=O)[O-])cc1, C9H5NO5, calculated (gas phase, Å, at the energy minimum)

20
O=CC(=O)C(=O)c1ccc([N+](=O)[O-])cc1
C 1.486 -0.305 0.398
O -0.947 0.951 4.199
O -1.777 -1.335 -2.452
C 1.436 0.007 1.745
H -1.460 -0.167 -4.764
C -0.759 0.165 -3.983
H -1.900 0.591 2.053
C 0.430 -0.618 -1.809
O 1.188 0.618 4.367
C -0.909 0.025 0.218
C -0.811 -0.655 -2.700
H -1.816 0.018 -0.367
N 0.144 0.657 3.736
H 2.421 -0.554 -0.081
C 0.205 0.323 2.302
C -0.970 0.340 1.569
O -0.068 1.145 -4.075
C 0.316 -0.298 -0.367
O 1.470 -0.919 -2.352
H 2.319 0.011 2.364

Rotational constants (GHz): 1.661, 0.276, 0.256